Reaction enthalpies from bond strengths, computed (isolated molecules, 298.15 K, bond dissociation enthalpies in kJ/mol, from a machine-learned potential, ±3 kJ/mol)

C#Cc1ccc2c(C#N)c[nH]c2c1 + BrBr (bromine) -> C#CBr (bromoacetylene) + N#Cc1c[nH]c2cc(Br)ccc12: ΔH 36.9 kJ/mol
  broken: C-C in C#Cc1ccc2c(C#N)c[nH]c2c1 586.3, Br-Br in BrBr (bromine) 192.5
  formed: C-Br in C#CBr (bromoacetylene) 398.6, C-Br in N#Cc1c[nH]c2cc(Br)ccc12 343.3